**Geometry, computed (isolated molecules, Å, at the energy minimum)**

CO[C@H]1OCN[C@@H]1[Si](C)(C)C, C7H17NO2Si

28
C7H17NO2Si
C -0.77 -3.24 -1.16
O -0.29 -1.92 -1.34
C 0.24 -1.38 -0.16
O 1.43 -2.01 0.26
C 2.50 -1.17 -0.19
N 2.04 0.18 -0.02
C 0.64 0.09 -0.45
Si -0.49 1.40 0.30
C -2.24 1.02 -0.23
C 0.04 3.07 -0.32
C -0.35 1.32 2.16
H -1.20 -3.55 -2.10
H -1.54 -3.26 -0.38
H 0.04 -3.91 -0.88
H -0.48 -1.52 0.65
H 3.38 -1.40 0.41
H 2.70 -1.36 -1.24
H 2.08 0.40 0.96
H 0.61 0.19 -1.54
H -2.56 0.04 0.12
H -2.33 1.03 -1.32
H -2.93 1.76 0.17
H 1.08 3.27 -0.05
H -0.03 3.13 -1.41
H -0.57 3.87 0.10
H 0.65 1.61 2.50
H -1.06 2.01 2.62
H -0.56 0.32 2.54

Rotational constants (GHz): 1.330, 0.684, 0.552

C[S@](=O)COC(=S)CCCO, C6H12O3S2

23
C6H12O3S2
C -1.48 -0.21 2.71
S 0.24 0.27 2.69
O 0.31 1.55 1.93
C 0.83 -1.03 1.58
O 0.06 -0.96 0.40
C 0.61 -1.30 -0.77
S 2.05 -2.03 -0.95
C -0.28 -0.84 -1.89
C 0.23 0.49 -2.47
C 0.44 1.56 -1.41
O -0.77 1.80 -0.71
H -1.99 0.50 3.35
H -1.87 -0.16 1.70
H -1.57 -1.22 3.12
H 0.74 -2.00 2.07
H 1.88 -0.82 1.37
H -0.29 -1.60 -2.67
H -1.28 -0.70 -1.50
H 1.18 0.32 -2.98
H -0.50 0.83 -3.20
H 1.23 1.26 -0.72
H 0.77 2.48 -1.91
H -0.54 1.84 0.23

Rotational constants (GHz): 1.079, 0.639, 0.476

N#Cc1ccc(C[C@H](CC=O)C(=O)O)cc1, C12H11NO3

27
C12H11NO3
N 1.65 -2.25 -4.90
C 1.29 -1.63 -3.99
C 0.85 -0.86 -2.86
C -0.51 -0.82 -2.53
C -0.93 -0.08 -1.45
C -0.02 0.64 -0.66
C -0.47 1.42 0.54
C -0.75 0.53 1.78
C 0.42 -0.37 2.16
C 1.63 0.37 2.64
O 1.70 1.57 2.78
C -1.99 -0.30 1.60
O -2.07 -1.50 1.74
O -3.06 0.45 1.27
C 1.33 0.59 -1.01
C 1.77 -0.15 -2.09
H -1.22 -1.37 -3.14
H -1.98 -0.04 -1.21
H 0.30 2.13 0.82
H -1.38 1.97 0.31
H -0.95 1.22 2.60
H 0.71 -1.01 1.32
H 0.12 -1.06 2.95
H 2.50 -0.27 2.88
H -3.82 -0.15 1.22
H 2.05 1.15 -0.42
H 2.82 -0.17 -2.36

Rotational constants (GHz): 0.830, 0.324, 0.266

C[C@H]1CC[C@H](CN)C1=O, C7H13NO

22
C7H13NO
C 1.11 1.25 2.26
C 0.20 0.91 1.09
C 0.45 1.67 -0.22
C -0.13 0.76 -1.30
C 0.29 -0.64 -0.86
C -0.56 -1.80 -1.35
N -1.91 -1.72 -0.77
C 0.29 -0.55 0.66
O 0.33 -1.50 1.42
H 0.90 0.59 3.10
H 2.15 1.12 1.98
H 0.96 2.28 2.57
H -0.84 1.05 1.38
H 0.01 2.67 -0.21
H 1.53 1.79 -0.36
H 0.23 1.00 -2.30
H -1.22 0.82 -1.30
H 1.33 -0.82 -1.15
H -0.65 -1.74 -2.44
H -0.06 -2.74 -1.11
H -1.88 -2.05 0.18
H -2.54 -2.32 -1.27

Rotational constants (GHz): 2.617, 1.308, 1.013

COC(=O)[C@H]1C(NC(=O)c2nonc2CCCO)[C@@H]1C(=O)OC, C13H17N3O7

40
C13H17N3O7
C -4.90 -1.72 1.08
O -4.18 -1.28 -0.08
C -2.86 -1.51 -0.03
O -2.31 -2.04 0.91
C -2.18 -1.02 -1.25
C -0.77 -0.52 -1.13
N -0.14 -0.43 0.14
C 0.98 0.30 0.29
O 1.53 0.94 -0.60
C 1.55 0.28 1.67
N 1.07 -0.48 2.61
O 1.84 -0.24 3.70
N 2.81 0.70 3.42
C 2.65 1.03 2.18
C 3.50 2.06 1.52
C 2.76 3.36 1.20
C 2.05 3.97 2.39
O 0.85 3.22 2.60
C -1.02 -1.86 -1.76
C -0.87 -1.94 -3.23
O -1.26 -1.10 -4.00
O -0.22 -3.06 -3.59
C -0.00 -3.18 -5.00
H -4.53 -1.20 1.97
H -5.93 -1.46 0.89
H -4.78 -2.79 1.22
H -2.80 -0.55 -2.00
H -0.49 0.28 -1.80
H -0.51 -0.97 0.91
H 3.90 1.65 0.60
H 4.34 2.26 2.20
H 3.49 4.08 0.83
H 2.04 3.19 0.41
H 1.81 5.01 2.19
H 2.68 3.92 3.28
H 0.48 3.46 3.45
H -0.76 -2.73 -1.17
H 0.60 -2.34 -5.36
H -0.95 -3.19 -5.53
H 0.53 -4.11 -5.14

Rotational constants (GHz): 0.343, 0.135, 0.113

COC(=O)[C@H]1[C@H](NC(=O)c2nonc2CCCO)[C@H]1C(=O)OC, C13H17N3O7

40
C13H17N3O7
C -1.83 4.02 4.30
O -1.32 3.61 3.02
C -1.24 2.28 2.87
O -1.54 1.48 3.72
C -0.75 1.93 1.52
C 0.03 0.64 1.38
N 1.13 0.64 0.47
C 1.26 -0.27 -0.52
O 0.45 -1.15 -0.76
C 2.48 -0.10 -1.35
N 3.25 0.95 -1.22
O 4.26 0.78 -2.09
N 4.13 -0.40 -2.78
C 3.04 -0.97 -2.34
C 2.61 -2.30 -2.86
C 1.96 -2.23 -4.26
C 0.47 -1.95 -4.22
O 0.15 -0.74 -3.54
C -1.34 0.72 0.83
C -2.49 -0.00 1.48
O -3.63 0.37 1.39
O -2.10 -1.11 2.12
C -3.15 -1.78 2.82
H -1.19 3.65 5.10
H -2.84 3.65 4.44
H -1.82 5.11 4.28
H -0.47 2.76 0.88
H 0.14 0.07 2.28
H 1.88 1.30 0.59
H 1.92 -2.76 -2.15
H 3.50 -2.92 -2.92
H 2.11 -3.19 -4.76
H 2.46 -1.47 -4.85
H 0.09 -1.86 -5.23
H -0.05 -2.79 -3.74
H 0.08 -0.95 -2.60
H -1.45 0.82 -0.24
H -3.58 -1.11 3.56
H -2.69 -2.64 3.29
H -3.92 -2.09 2.12

Rotational constants (GHz): 0.439, 0.128, 0.108